Acidities of CC(=O)Oc1csc(N)n1, computed (isolated molecules, 298.15 K, ±2 kJ/mol)

ion formed: atom | deprotonation enthalpy (kJ/mol)
CC(=O)Oc1csc([NH-])n1: N | 1445
[CH2-]C(=O)Oc1csc(N)n1: C | 1516